## Calculated electron affinities of radicals (isolated molecules, 298.15 K, ±0.5 kcal/mol)

{"radical": "CC(C)(C)C1CC1C=C[CH]C(=O)O", "anion": "CC(C)(C)C1CC1C=C[CH-]C(=O)O", "electron_affinity_kcal_per_mol": 38.2}
{"radical": "N#C[C]1CCC([N+](=O)[O-])CC1", "anion": "N#C[C-]1CCC([N+](=O)[O-])CC1", "electron_affinity_kcal_per_mol": 41.5}
{"radical": "[CH2]C(=O)OC(CC(=C)C)C(C)C", "anion": "C=C(C)CC(OC([CH2-])=O)C(C)C", "electron_affinity_kcal_per_mol": 43.8}
{"radical": "O=C1[CH]CC1CCl", "anion": "O=C1[CH-]CC1CCl", "electron_affinity_kcal_per_mol": 50.6}
{"radical": "CC(C)(C)C1CC1C=CCC([O])=O", "anion": "CC(C)(C)C1CC1C=CCC(=O)[O-]", "electron_affinity_kcal_per_mol": 79.2}